**Conformers, computed (gas phase, atoms numbered as in the SMILES, hydrogens last, ±0.1 kcal/mol)**

C1CC[C@H]2[C@H](C1)CCSC[C@@H]2NC[C@H]1CCC[C@@H]2NCCC[C@H]12:

conformer: shape | ΔE (kcal/mol)
1: C10-C11-N12-C13 66°; C11-N12-C13-C14 167°; N12-C13-C14-C15 171° | 0.00
2: C10-C11-N12-C13 74°; C11-N12-C13-C14 -168°; N12-C13-C14-C15 -62° | 0.40
3: C10-C11-N12-C13 69°; C11-N12-C13-C14 174°; N12-C13-C14-C15 67° | 0.58
4: C10-C11-N12-C13 -71°; C11-N12-C13-C14 180°; N12-C13-C14-C15 173° | 3.12
5: C10-C11-N12-C13 73°; C11-N12-C13-C14 177°; N12-C13-C14-C15 57° | 4.45

O=S(=O)(Nc1ccncn1)[C@H]1CCCC[C@H]2CCN[C@@H]21:

1: O1-S2-N4-C5 -53°; S2-N4-C5-C6 19°; O1-S2-C11-C12 -177°; hydrogen bond N19-H···O1 2.21 Å | 0.00
2: O1-S2-N4-C5 -174°; S2-N4-C5-C6 49°; O1-S2-C11-C12 159°; hydrogen bond N4-H···N19 2.15 Å | 0.47
3: O1-S2-N4-C5 170°; S2-N4-C5-C6 -47°; O1-S2-C11-C12 -90°; hydrogen bond N4-H···N19 2.15 Å | 0.77
4: O1-S2-N4-C5 177°; S2-N4-C5-C6 27°; O1-S2-C11-C12 -51°; hydrogen bond N19-H···O3 2.18 Å | 2.58
5: O1-S2-N4-C5 175°; S2-N4-C5-C6 -41°; O1-S2-C11-C12 58°; hydrogen bond N19-H···O3 2.15 Å | 2.58

O=S(=O)(Nc1ccncn1)[C@H]1CCCC[C@@H]2CCN[C@H]21:

1: O1-S2-N4-C5 -63°; S2-N4-C5-C6 30°; O1-S2-C11-C12 51°; hydrogen bond N4-H···N19 1.89 Å | 0.00
2: O1-S2-N4-C5 -36°; S2-N4-C5-C6 46°; O1-S2-C11-C12 49°; hydrogen bond N4-H···N19 2.03 Å; hydrogen bond N19-H···O3 2.30 Å | 0.59
3: O1-S2-N4-C5 36°; S2-N4-C5-C6 -45°; O1-S2-C11-C12 49°; hydrogen bond N4-H···N19 2.08 Å; hydrogen bond N19-H···O3 2.12 Å | 2.23
4: O1-S2-N4-C5 42°; S2-N4-C5-C6 -23°; O1-S2-C11-C12 51°; hydrogen bond N4-H···N19 2.03 Å | 2.59
5: O1-S2-N4-C5 -52°; S2-N4-C5-C6 18°; O1-S2-C11-C12 -175°; hydrogen bond N19-H···O1 2.10 Å | 2.68

O=S(=O)(Nc1ccncn1)[C@H]1CCCC[C@@H]2CCN[C@@H]21:

1: O1-S2-N4-C5 176°; S2-N4-C5-C6 -48°; O1-S2-C11-C12 -84°; hydrogen bond N4-H···N19 2.00 Å | 0.00
2: O1-S2-N4-C5 -55°; S2-N4-C5-C6 22°; O1-S2-C11-C12 -180°; hydrogen bond N19-H···O1 2.16 Å | 1.69
3: O1-S2-N4-C5 -168°; S2-N4-C5-C6 36°; O1-S2-C11-C12 -171°; hydrogen bond N19-H···O1 2.15 Å | 2.81
4: O1-S2-N4-C5 53°; S2-N4-C5-C6 -24°; O1-S2-C11-C12 66° | 3.26